Bond strengths (calculated, isolated molecules, 298.15 K, ±0.5 kcal/mol)

N#CC(N)(Cl)CF

bond: radicals formed | bond dissociation enthalpy (kcal/mol)
C-C: [C]#N + N[C](Cl)CF | 106.6
C-N: N#C[C](Cl)CF + [NH2] | 80.7
C-Cl: N#C[C](N)CF + [Cl] | 65.4
C-C: N#C[C](N)Cl + [CH2]F | 77.3
C-F: [CH2]C(N)(Cl)C#N + [F] | 111.3
N-H: N#CC([NH])(Cl)CF + [H] | 106.8
C-H: N#CC(N)(Cl)[CH]F + [H] | 100.8

COc1cccc(S)n1

C-O: [CH3] + [O]c1cccc(S)n1 | 71.6
C-O: C[O] + Sc1ccc[c]n1 | 104.8
C-S: COc1ccc[c]n1 + [SH] | 85.3
C-H: [CH2]Oc1cccc(S)n1 + [H] | 98.5
C-H: COc1[c]ccc(S)n1 + [H] | 115.6
C-H: COc1c[c]cc(S)n1 + [H] | 112.5
C-H: COc1cc[c]c(S)n1 + [H] | 115.1
S-H: COc1cccc([S])n1 + [H] | 84.2

CCCC=CC1CC1

C-C: [CH3] + [CH2]CC=CC1CC1 | 89.9
C-C: [CH2]C + [CH2]C=CC1CC1 | 72.2
C-C: [CH2]CC + [CH]=CC1CC1 | 100.2
C-C: [CH]=CCCC + [CH]1CC1 | 110.1
C-H: [CH2]CCC=CC1CC1 + [H] | 101.2
C-H: C[CH]CC=CC1CC1 + [H] | 98.1
C-H: CC[CH]C=CC1CC1 + [H] | 83.7
C-H: CCC[C]=CC1CC1 + [H] | 108.2
C-H: CCCC=[C]C1CC1 + [H] | 107.1
C-H: CCCC=C[C]1CC1 + [H] | 95.0
C-H: CCCC=CC1[CH]C1 + [H] | 108.4

CS(=O)(=O)C1CCN(S(C)(=O)=O)C1

C-S: [CH3] + CS(=O)(=O)N1CCC([S](=O)=O)C1 | 72.2
C-S: C[S](=O)=O + CS(=O)(=O)N1C[CH]CC1 | 71.0
N-S: CS(=O)(=O)C1CC[N]C1 + C[S](=O)=O | 70.3
C-S: CS(=O)(=O)C1CCN([S](=O)=O)C1 + [CH3] | 74.9
C-H: [CH2]S(=O)(=O)C1CCN(S(C)(=O)=O)C1 + [H] | 104.5
C-H: CS(=O)(=O)[C]1CCN(S(C)(=O)=O)C1 + [H] | 99.3
C-H: CS(=O)(=O)C1[CH]CN(S(C)(=O)=O)C1 + [H] | 98.4
C-H: CS(=O)(=O)C1C[CH]N(S(C)(=O)=O)C1 + [H] | 93.9
C-H: [CH2]S(=O)(=O)N1CCC(S(C)(=O)=O)C1 + [H] | 104.0
C-H: CS(=O)(=O)C1[CH]N(S(C)(=O)=O)CC1 + [H] | 89.6